Computed electron affinities of radicals (gas phase, 298.15 K, machine-learned potential, ±2 kJ/mol)

radical              anion                 electron affinity (kJ/mol)
CC(C[NH])CC(C)(C)C   CC(C[NH-])CC(C)(C)C   87.2
CC(C[NH])CCc1ccccc1  CC(C[NH-])CCc1ccccc1  96.3
CC(C[O])CBr          CC(C[O-])CBr          217.0